Vibrations (computed, isolated molecules, harmonic)

COC[N@]1C[C@H]1[S@](C)=O, C5H11NO2S:

Frequencies (harmonic, cm-1): 45, 74, 116, 133, 176, 192, 221, 239, 305, 354, 419, 431, 492, 541, 678, 701, 857, 917, 932, 960, 964, 982, 1039, 1098, 1105, 1123, 1137, 1164, 1184, 1210, 1229, 1260, 1324, 1328, 1356, 1417, 1450, 1466, 1477, 1494, 1497, 1517, 1522, 2987, 3018, 3042, 3046, 3091, 3116, 3130, 3152, 3152, 3168, 3226
Zero-point energy: 432.2 kJ/mol
Entropy at 298.15 K (vibrations below 60 cm^-1 counted as 60): 423.0 J/(mol K)
Rotational constants (GHz): 2.370, 0.917, 0.754

COC[N@]1C[C@H]1[S@@](C)=O, C5H11NO2S:

Frequencies (harmonic, cm-1): 47, 71, 101, 129, 164, 187, 210, 267, 288, 338, 382, 426, 439, 544, 691, 744, 853, 918, 940, 953, 965, 1006, 1046, 1093, 1108, 1114, 1127, 1162, 1185, 1212, 1229, 1255, 1326, 1330, 1360, 1420, 1451, 1470, 1478, 1497, 1507, 1518, 1524, 2993, 3017, 3046, 3047, 3088, 3117, 3126, 3152, 3154, 3163, 3219
Zero-point energy: 431.8 kJ/mol
Entropy at 298.15 K (vibrations below 60 cm^-1 counted as 60): 427.0 J/(mol K)
Rotational constants (GHz): 2.456, 0.870, 0.702

COC[N@]1C[C@@H]1[S@](C)=O, C5H11NO2S:

Frequencies (harmonic, cm-1): 41, 72, 113, 140, 178, 193, 230, 284, 289, 311, 382, 416, 471, 559, 687, 723, 824, 919, 944, 961, 966, 1009, 1044, 1094, 1108, 1117, 1121, 1159, 1185, 1198, 1236, 1287, 1321, 1331, 1341, 1422, 1463, 1472, 1479, 1497, 1511, 1520, 1524, 3008, 3019, 3043, 3065, 3094, 3107, 3138, 3150, 3152, 3162, 3220
Zero-point energy: 432.4 kJ/mol
Entropy at 298.15 K (vibrations below 60 cm^-1 counted as 60): 423.0 J/(mol K)
Rotational constants (GHz): 2.327, 0.979, 0.776

CO[C@H]1CN(C#N)CO[C@H]1CCCc1nn[nH]n1, C10H16N6O2:

Frequencies (harmonic, cm-1): 24, 32, 53, 72, 82, 90, 120, 140, 164, 173, 208, 230, 256, 294, 342, 369, 384, 397, 418, 466, 476, 510, 579, 597, 600, 634, 671, 686, 735, 743, 799, 825, 874, 887, 925, 976, 1002, 1018, 1024, 1040, 1061, 1069, 1078, 1112, 1117, 1142, 1149, 1158, 1176, 1184, 1188, 1195, 1221, 1238, 1246, 1258, 1284, 1300, 1334, 1340, 1360, 1367, 1381, 1388, 1394, 1395, 1417, 1423, 1436, 1482, 1485, 1487, 1492, 1498, 1502, 1511, 1516, 1526, 1550, 2277, 2993, 3013, 3040, 3045, 3056, 3073, 3077, 3084, 3088, 3097, 3105, 3126, 3143, 3147, 3153, 3661
Zero-point energy: 739.0 kJ/mol
Entropy at 298.15 K (vibrations below 60 cm^-1 counted as 60): 549.7 J/(mol K)
Rotational constants (GHz): 0.890, 0.233, 0.204

CO[C@H]1CN(C#N)CO[C@@H]1CCCc1nn[nH]n1, C10H16N6O2:

Frequencies (harmonic, cm-1): 22, 24, 38, 53, 60, 88, 110, 115, 139, 176, 201, 224, 247, 274, 334, 342, 366, 385, 410, 450, 478, 511, 528, 549, 587, 605, 621, 680, 733, 740, 799, 876, 888, 895, 943, 990, 1016, 1032, 1044, 1068, 1075, 1096, 1108, 1125, 1139, 1145, 1149, 1171, 1175, 1184, 1186, 1200, 1225, 1238, 1247, 1256, 1272, 1307, 1326, 1338, 1348, 1364, 1367, 1368, 1394, 1398, 1417, 1438, 1441, 1484, 1484, 1486, 1493, 1499, 1505, 1507, 1516, 1518, 1553, 2278, 2961, 2991, 2999, 3010, 3013, 3045, 3060, 3067, 3072, 3095, 3110, 3120, 3121, 3143, 3147, 3661
Zero-point energy: 736.2 kJ/mol
Entropy at 298.15 K (vibrations below 60 cm^-1 counted as 60): 561.8 J/(mol K)
Rotational constants (GHz): 0.730, 0.231, 0.207

O=S(=O)(Nc1cnncn1)c1cccc2nncnc12, C10H7N7O2S:

Frequencies (harmonic, cm-1): 20, 28, 39, 93, 134, 155, 164, 182, 206, 272, 292, 303, 334, 354, 377, 415, 445, 469, 520, 536, 551, 562, 581, 606, 631, 674, 676, 694, 735, 794, 804, 841, 857, 860, 875, 931, 942, 966, 971, 990, 1011, 1012, 1023, 1030, 1065, 1079, 1145, 1160, 1187, 1206, 1248, 1255, 1280, 1312, 1323, 1358, 1406, 1410, 1428, 1461, 1480, 1482, 1505, 1554, 1578, 1608, 1610, 1648, 3203, 3209, 3211, 3215, 3221, 3237, 3500
Zero-point energy: 481.7 kJ/mol
Entropy at 298.15 K (vibrations below 60 cm^-1 counted as 60): 517.2 J/(mol K)
Rotational constants (GHz): 0.454, 0.284, 0.247